# Calculated tautomers (isolated molecules, 298.15 K, ±2 kJ/mol)

{"tautomer_a": "CC(O)=Nc1ccc[nH]1", "tautomer_b": "CC(=O)Nc1ccc[nH]1", "delta_h_a_to_b_kj_per_mol": -45, "delta_g_a_to_b_kj_per_mol": -47}
{"tautomer_a": "CC(=O)N=C1CC=CN1", "tautomer_b": "CC(=O)Nc1ccc[nH]1", "delta_h_a_to_b_kj_per_mol": -42, "delta_g_a_to_b_kj_per_mol": -43}
{"tautomer_a": "CC(O)=NC1=NC=CC1", "tautomer_b": "CC(=O)Nc1ccc[nH]1", "delta_h_a_to_b_kj_per_mol": -59, "delta_g_a_to_b_kj_per_mol": -63}
{"tautomer_a": "CC(=O)NC1=NC=CC1", "tautomer_b": "CC(=O)Nc1ccc[nH]1", "delta_h_a_to_b_kj_per_mol": -39, "delta_g_a_to_b_kj_per_mol": -38}
{"tautomer_a": "C=C(O)Oc1ccc(-c2ccc(C)cc2)[nH]1", "tautomer_b": "CC(=O)Oc1ccc(-c2ccc(C)cc2)[nH]1", "delta_h_a_to_b_kj_per_mol": -113, "delta_g_a_to_b_kj_per_mol": -116}
{"tautomer_a": "C=C(O)Oc1ccc(C(=C)O)[nH]1", "tautomer_b": "CC(=O)Oc1ccc(C(C)=O)[nH]1", "delta_h_a_to_b_kj_per_mol": -178, "delta_g_a_to_b_kj_per_mol": -183}
{"tautomer_a": "CC(=O)OC1=NC(C(C)=O)C=C1", "tautomer_b": "CC(=O)Oc1ccc(C(C)=O)[nH]1", "delta_h_a_to_b_kj_per_mol": -69, "delta_g_a_to_b_kj_per_mol": -70}
{"tautomer_a": "C=C(O)Oc1ccc(C(C)=O)[nH]1", "tautomer_b": "CC(=O)Oc1ccc(C(C)=O)[nH]1", "delta_h_a_to_b_kj_per_mol": -112, "delta_g_a_to_b_kj_per_mol": -114}
{"tautomer_a": "C=C(O)OC1=NC(=C(C)O)C=C1", "tautomer_b": "CC(=O)Oc1ccc(C(C)=O)[nH]1", "delta_h_a_to_b_kj_per_mol": -134, "delta_g_a_to_b_kj_per_mol": -141}
{"tautomer_a": "CC(=O)OC1=NC(C(N)=O)C=C1", "tautomer_b": "CC(=O)Oc1ccc(C(N)=O)[nH]1", "delta_h_a_to_b_kj_per_mol": -49, "delta_g_a_to_b_kj_per_mol": -50}
{"tautomer_a": "CC(=O)OC1=NC(C(=N)O)C=C1", "tautomer_b": "CC(=O)Oc1ccc(C(N)=O)[nH]1", "delta_h_a_to_b_kj_per_mol": -106, "delta_g_a_to_b_kj_per_mol": -108}
{"tautomer_a": "C=C(O)OC1=NC(=C(N)O)C=C1", "tautomer_b": "CC(=O)Oc1ccc(C(N)=O)[nH]1", "delta_h_a_to_b_kj_per_mol": -163, "delta_g_a_to_b_kj_per_mol": -167}
{"tautomer_a": "CC(=O)Oc1ccc(C(=N)O)[nH]1", "tautomer_b": "CC(=O)Oc1ccc(C(N)=O)[nH]1", "delta_h_a_to_b_kj_per_mol": -52, "delta_g_a_to_b_kj_per_mol": -54}